Calculated effects of one substituent (isolated molecules, 298.15 K, from a machine-learned potential, ±2 kJ/mol):

Bond dissociation enthalpy:

substituent	molecule	product	bond dissociation enthalpy (kJ/mol)
H	c1ccc(C2CCC2)cc1 (cyclobutylbenzene)	[c]1cccc(C2CCC2)c1 + [H]	470.2
silyl	[SiH3]c1ccc(C2CCC2)cc1	[SiH3]c1[c]cc(C2CCC2)cc1 + [H]	464.5
methyl	Cc1ccc(C2CCC2)cc1 ((4-methylphenyl)cyclobutane)	Cc1[c]cc(C2CCC2)cc1 + [H]	469.7
4-pyridyl	c1cc(-c2ccc(C3CCC3)cc2)ccn1	[c]1cc(C2CCC2)ccc1-c1ccncc1 + [H]	469.6
difluoromethyl	FC(F)c1ccc(C2CCC2)cc1	FC(F)c1[c]cc(C2CCC2)cc1 + [H]	472.0
carboxy	O=C(O)c1ccc(C2CCC2)cc1	O=C(O)c1[c]cc(C2CCC2)cc1 + [H]	475.5
trifluoromethyl	FC(F)(F)c1ccc(C2CCC2)cc1 ((4-(trifluoromethyl)phenyl)cyclobutane)	FC(F)(F)c1[c]cc(C2CCC2)cc1 + [H]	476.5
propynyl	CC#Cc1ccc(C2CCC2)cc1	CC#Cc1[c]cc(C2CCC2)cc1 + [H]	474.9

Oxime formation with NO:

substituent	molecule	product	reaction enthalpy (kJ/mol)
carboxymethyl	O=C(O)CCC(=O)CCC(=O)O	O=C(O)CCC(CCC(=O)O)=NO + O	-27.5
hydroxymethyl	O=C(O)CCC(=O)CCO	O=C(O)CCC(CCO)=NO + O	-40.8
oxiranyl	O=C(O)CCC(=O)CC1CO1	O=C(O)CCC(CC1CO1)=NO + O	-41.6
benzyl	O=C(O)CCC(=O)CCc1ccccc1	O=C(O)CCC(CCc1ccccc1)=NO + O	-38.5
phenyl	O=C(O)CCC(=O)Cc1ccccc1	O=C(O)CCC(Cc1ccccc1)=NO + O	-40.7
hydroxy	O=C(O)CCC(=O)CO	O=C(O)CCC(CO)=NO + O	-36.3
H	CC(=O)CCC(=O)O	CC(CCC(=O)O)=NO + O	-39.9